Conformers of C/N=C(/CC(N)=O)C1CCC1, computed (isolated molecules, atoms numbered as in the SMILES, hydrogens last, machine-learned potential, ±0.4 kJ/mol):

conformer: shape, energy above the lowest (kJ/mol)
- 1: N2-C3-C4-C5 85°; C3-C4-C5-N6 -65°; C4-C5-N6-H17 171°; N2-C3-C8-C9 -62°, 0.0
- 2: N2-C3-C4-C5 77°; C3-C4-C5-N6 -63°; C4-C5-N6-H17 16°; N2-C3-C8-C9 -131°; hydrogen bond N6-H···N2 2.27 Å, 0.9
- 3: N2-C3-C4-C5 -15°; C3-C4-C5-N6 25°; C4-C5-N6-H17 -17°; N2-C3-C8-C9 -167°; hydrogen bond N6-H···N2 1.93 Å, 2.5